Effects of one substituent (calculated, isolated molecules, 298.15 K, machine-learned potential, ±0.018 eV)

Bond dissociation enthalpy:

substituent      molecule              product                       bond dissociation enthalpy (eV)
4-methoxyphenyl  COc1ccc(C(CO)CCl)cc1  COc1ccc([CH]CO)cc1 + [CH2]Cl  3.338
amino            NC(CO)CCl             N[CH]CO + [CH2]Cl             3.636
methyl           CC(CO)CCl             C[CH]CO + [CH2]Cl             3.836
cyclobutyl       OCC(CCl)C1CCC1        OC[CH]C1CCC1 + [CH2]Cl        3.836
bromo            OCC(Br)CCl            OC[CH]Br + [CH2]Cl            3.870
H                OCCCCl                [CH2]CO + [CH2]Cl             3.883

substituent  molecule                            product                                      bond dissociation enthalpy (eV)
vinyl        C=CCNC(=O)c1cccc(N(C)C)c1           C=C[CH]NC(=O)c1cccc(N(C)C)c1 + [H]           3.417
formyl       CN(C)c1cccc(C(=O)NCC=O)c1           CN(C)c1cccc(C(=O)N[CH]C=O)c1 + [H]           3.432
carboxy      CN(C)c1cccc(C(=O)NCC(=O)O)c1        CN(C)c1cccc(C(=O)N[CH]C(=O)O)c1 + [H]        3.603
nitro        CN(C)c1cccc(C(=O)NC[N+](=O)[O-])c1  CN(C)c1cccc(C(=O)N[CH][N+](=O)[O-])c1 + [H]  3.773
cyclopropyl  CN(C)c1cccc(C(=O)NCC2CC2)c1         CN(C)c1cccc(C(=O)N[CH]C2CC2)c1 + [H]         3.978
amino        CN(C)c1cccc(C(=O)NCN)c1             CN(C)c1cccc(C(=O)N[CH]N)c1 + [H]             4.031
H            CNC(=O)c1cccc(N(C)C)c1              [CH2]NC(=O)c1cccc(N(C)C)c1 + [H]             4.039
bromo        CN(C)c1cccc(C(=O)NCBr)c1            CN(C)c1cccc(C(=O)N[CH]Br)c1 + [H]            4.134

Deprotonation enthalpy:

substituent     molecule       product           deprotonation enthalpy (eV)
cyano           N#CC(O)CBr     N#CC([O-])CBr     14.978
2-hydroxyethyl  OCCC(O)CBr     [O-]C(CBr)CCO     15.165
hydroxy         OC(O)CBr       [O-]C(O)CBr       15.345
chloromethyl    OC(CCl)CBr     [O-]C(CCl)CBr     15.487
silyl           OC([SiH3])CBr  [O-]C([SiH3])CBr  15.523
amino           NC(O)CBr       NC([O-])CBr       15.683
H               OCCBr          [O-]CCBr          15.839